Computed bonds broken and formed (gas phase, 298.15 K, bond dissociation enthalpies in kJ/mol, from a machine-learned potential, ±2 kJ/mol)

C=CCCC(O)C#N + hydrogen sulfide (S) → C=CCS + CC(O)C#N; broken C-C in C=CCCC(O)C#N 326.5, S-H in hydrogen sulfide (S) 380.5; formed C-S in C=CCS 252.7, C-H in CC(O)C#N 433.9; ΔH 707.0 - 686.6 = 20.4 kJ/mol

COCCC(C)C#N + water (O) → COCCO + CCC#N; broken C-C in COCCC(C)C#N 348.4, O-H in water (O) 496.4; formed C-O in COCCO 402.3, C-H in CCC#N 387.3; ΔH 844.8 - 789.6 = 55.2 kJ/mol

cyanomethylcyclobutane (N#CCC1CCC1) + hydrogen peroxide (OO) → water (O) + N#CC(O)C1CCC1; broken H-C in cyanomethylcyclobutane (N#CCC1CCC1) 385.9, O-O in hydrogen peroxide (OO) 209.5; formed H-O in water (O) 496.4, C-O in N#CC(O)C1CCC1 350.9; ΔH 595.4 - 847.3 = -251.9 kJ/mol

Cc1cnc(C)nc1 + hydrogen fluoride (F) → fluoromethane (CF) + Cc1cncnc1; broken C-C in Cc1cnc(C)nc1 429.7, F-H in hydrogen fluoride (F) 570.3; formed C-F in fluoromethane (CF) 461.5, C-H in Cc1cncnc1 456.6; ΔH 1000.0 - 918.1 = 81.9 kJ/mol